# Computed conformers of CO[C@](O)(CCl)N(C)C (gas phase, atoms numbered as in the SMILES, hydrogens last, ±0.1 kcal/mol)

| conformer | shape | ΔE (kcal/mol) |
| --- | --- | --- |
| 1 | C1-O2-C3-O4 -58°; O2-C3-O4-H13 -70°; O2-C3-C5-Cl6 70°; O2-C3-N7-C8 57° | 0.00 |
| 2 | C1-O2-C3-O4 176°; O2-C3-O4-H13 -51°; O2-C3-C5-Cl6 52°; O2-C3-N7-C8 178° | 1.40 |
| 3 | C1-O2-C3-O4 41°; O2-C3-O4-H13 175°; O2-C3-C5-Cl6 180°; O2-C3-N7-C8 -55° | 1.86 |
| 4 | C1-O2-C3-O4 -178°; O2-C3-O4-H13 15°; O2-C3-C5-Cl6 -80°; O2-C3-N7-C8 -57° | 2.59 |
| 5 | C1-O2-C3-O4 -21°; O2-C3-O4-H13 -77°; O2-C3-C5-Cl6 74°; O2-C3-N7-C8 -168° | 3.44 |